Computed conformers (isolated molecules, atoms numbered as in the SMILES, hydrogens last, ±0.1 kcal/mol)

CC(C)(C)[C@@H]1COC(=O)[C@H]1S

conformer  shape                                   energy above the lowest (kcal/mol)
1          C1-C2-C5-C6 -171°; C8-C10-S11-H25 -29°  0.00
2          C1-C2-C5-C6 -64°; C8-C10-S11-H25 53°    1.77
3          C1-C2-C5-C6 -175°; C8-C10-S11-H25 174°  2.84

CSN(C(=O)O)C(F)F

conformer  shape                                                                  energy above the lowest (kcal/mol)
1          C1-S2-N3-C4 84°; S2-N3-C4-O5 177°; N3-C4-O6-H13 179°; S2-N3-C7-F8 59°  0.00
2          C1-S2-N3-C4 -88°; S2-N3-C4-O5 176°; N3-C4-O6-H13 -4°; S2-N3-C7-F8 59°  0.61
3          C1-S2-N3-C4 -76°; S2-N3-C4-O5 2°; N3-C4-O6-H13 -179°; S2-N3-C7-F8 57°  1.00

CC(=O)C/C=C/C=C/C1CCC1

conformer  shape                                                                     energy above the lowest (kcal/mol)
1          C1-C2-C4-C5 83°; C2-C4-C5-C6 -113°; C5-C6-C7-C8 -180°; C7-C8-C9-C10 130°  0.00
2          C1-C2-C4-C5 167°; C2-C4-C5-C6 -130°; C5-C6-C7-C8 180°; C7-C8-C9-C10 128°  0.24
3          C1-C2-C4-C5 -48°; C2-C4-C5-C6 -111°; C5-C6-C7-C8 179°; C7-C8-C9-C10 126°  0.55
4          C1-C2-C4-C5 80°; C2-C4-C5-C6 23°; C5-C6-C7-C8 -180°; C7-C8-C9-C10 129°    1.03

CC(=O)C/C=C/C=C\C1CCC1

conformer  shape                                                                      energy above the lowest (kcal/mol)
1          C1-C2-C4-C5 85°; C2-C4-C5-C6 -115°; C5-C6-C7-C8 180°; C7-C8-C9-C10 129°    0.00
2          C1-C2-C4-C5 -166°; C2-C4-C5-C6 132°; C5-C6-C7-C8 -179°; C7-C8-C9-C10 126°  0.24
3          C1-C2-C4-C5 81°; C2-C4-C5-C6 18°; C5-C6-C7-C8 179°; C7-C8-C9-C10 -127°     0.82
4          C1-C2-C4-C5 82°; C2-C4-C5-C6 -114°; C5-C6-C7-C8 179°; C7-C8-C9-C10 -178°   1.84